Computed proton affinities (gas phase, 298.15 K, machine-learned potential, ±2 kJ/mol):

**Oc1ccc2ccc(Cc3ccccc3)cc2n1**

ion formed	atom	proton affinity (kJ/mol)
Oc1ccc2ccc(Cc3ccccc3)cc2[nH+]1	N	952
[OH2+]c1ccc2ccc(Cc3ccccc3)cc2n1	O	759

**C[Si](C)(C)c1cccnc1-c1ccc(N)cc1**

ion formed	atom	proton affinity (kJ/mol)
C[Si](C)(C)c1ccc[nH+]c1-c1ccc(N)cc1	N	997
C[Si](C)(C)c1cccnc1-c1ccc([NH3+])cc1	N	890

**C#CCCC(Cl)P(C)C**

ion formed	atom	proton affinity (kJ/mol)
C#CCCC(Cl)[PH+](C)C	P	939

**CS(=O)(=O)CC=CC(N)=O**

ion formed	atom	proton affinity (kJ/mol)
CS(=O)(=O)CC=CC(N)=[OH+]	O	909
CS(=O)(=[OH+])CC=CC(N)=O	O	834

**N#Cc1ccc([SiH2]OCCN)cc1**

ion formed	atom	proton affinity (kJ/mol)
N#Cc1ccc([SiH2]OCC[NH3+])cc1	N	917
[NH+]#Cc1ccc([SiH2]OCCN)cc1	N	826